## Tautomeric equilibria, calculated (isolated molecules, 298.15 K, ±1.2 to 4 kJ/mol)

| tautomer A | tautomer B | ΔH (A to B) (kJ/mol) | ΔG (A to B) (kJ/mol) |
| --- | --- | --- | --- |
| N#CC(N)C(=O)OCCl | N#CC(N)=C(O)OCCl | 51.9 | 54.2 |
| N#CC(N)C(=O)OCCl | N#CC(=N)C(O)OCCl | 68.1 | 69.6 |
| C=CCNC(=O)C(CBr)OC(C)=O | C=CCNC(=O)C(CBr)OC(=C)O | 110.5 | 112.2 |
| C=CCNC(=O)C(CBr)OC(C)=O | C=CCN=C(O)C(CBr)OC(=C)O | 172.1 | 176.0 |
| C=CCNC(=O)C(CBr)OC(C)=O | C=CCNC(O)=C(CBr)OC(C)=O | 97.8 | 98.6 |
| C=CCNC(=O)C(CBr)OC(C)=O | C=CCNC(O)=C(CBr)OC(=C)O | 209.4 | 213.0 |
| CNc1cc(N(Cc2nncc3nccnc23)[Si](C)(C)C)on1 | CN=c1cc(N(Cc2nncc3nccnc23)[Si](C)(C)C)o[nH]1 | 70.1 | 70.2 |
| C=CC(=O)C[SiH3] | C=CC(O)=C[SiH3] | 30.2 | 32.5 |
| NCc1cnc(N)o1 | N=c1[nH]cc(CN)o1 | 37.2 | 34.4 |
| CC(Nc1oc(O)c(O)c1OCNc1csnn1)c1ccco1 | CC(N=C1OC(=O)C(O)C1OCNc1csnn1)c1ccco1 | -87.0 | -88.3 |
| CC(Nc1oc(O)c(O)c1OCNc1csnn1)c1ccco1 | CC(NC1=C(OCNc2csnn2)C(O)C(=O)O1)c1ccco1 | -61.8 | -63.3 |
| CC(Nc1oc(O)c(O)c1OCNc1csnn1)c1ccco1 | CC(NC1=C(OCNc2csnn2)C(=O)C(O)O1)c1ccco1 | -76.7 | -75.2 |
| CC(Nc1oc(O)c(O)c1OCNc1csnn1)c1ccco1 | CC(N=C1OC(O)C(=O)C1OCNc1csnn1)c1ccco1 | -34.0 | -38.7 |
| O=C(O)C(CCc1ccccc1)C1CC1 | OC(O)=C(CCc1ccccc1)C1CC1 | 96.9 | 98.6 |
| COCC(O)C=CC(=O)C(F)F | COCC(O)C=CC(O)=C(F)F | 56.0 | 61.3 |
| CC(=O)c1cc(O)cc(N(C)C)c1 | C=C(O)C1=CC(N(C)C)=CC(=O)C1 | 96.8 | 93.9 |
| CC(=O)c1cc(O)cc(N(C)C)c1 | CC(=O)C1=CC(N(C)C)=CC(=O)C1 | 54.8 | 52.6 |
| CC(=O)c1cc(O)cc(N(C)C)c1 | C=C(O)c1cc(O)cc(N(C)C)c1 | 53.7 | 55.0 |
| Oc1cccc(C=CCF)c1 | O=C1C=CC=C(C=CCF)C1 | 62.3 | 61.1 |
| CN(Cc1ccccc1)C(=O)CS | CN(Cc1ccccc1)C(O)=CS | 71.0 | 74.2 |
| CN(Cc1ccccc1)C(=O)CS | CN(Cc1ccccc1)C(O)C=S | 110.0 | 112.1 |
| CC(=O)c1cc(O)ccn1 | CC(=O)c1cc(=O)cc[nH]1 | 7.4 | 7.7 |
| CC(=O)c1cc(O)ccn1 | C=C(O)c1cc(O)ccn1 | 36.0 | 39.2 |
| CC(=O)c1cc(O)ccn1 | CC(=O)C1=NC=CC(=O)C1 | 83.5 | 79.3 |
| CC(=O)c1cc(O)ccn1 | C=C(O)C1=NC=CC(=O)C1 | 106.6 | 107.4 |